A relaxed molecule, calculated positions (bohr). Atoms in no particular order

atom x y z
H1 0.103 0.808 3.184
H2 -3.351 1.015 0.064
C3 -0.913 -3.012 2.029
H4 2.993 7.446 -2.812
C5 -2.747 -2.953 4.207
H6 0.805 0.683 -3.829
C7 0.258 1.017 -1.866
C8 1.032 -0.871 2.419
O9 -5.018 -2.848 4.015
C10 -2.388 -0.081 -1.400
H11 -3.521 0.101 -3.107
S12 0.015 4.410 -1.468
H13 -1.854 -2.967 6.097
C14 2.936 5.394 -2.909
H15 -1.173 -3.920 -1.940
H16 3.813 1.108 0.178
C17 -2.224 -2.826 -0.543
H18 2.995 -1.883 -0.984
H19 2.998 4.814 -4.882
H20 2.457 -1.439 3.790
H21 0.089 -4.817 2.178
H22 -4.107 -3.642 -0.406
H23 4.567 4.642 -1.908
C24 2.231 -0.177 -0.101

Bonds of each atom but hydrogen, with their lengths:
C3: C5 2.848, C8 2.919, C17 2.893, H21 2.070
C5: C3 2.848, O9 2.282, H13 2.090
C7: H6 2.065, C10 2.902, S12 3.425, C24 2.904
C8: H1 2.066, C3 2.919, H20 2.057, C24 2.876
O9: C5 2.282
C10: H2 2.067, C7 2.902, H11 2.057, C17 2.880
S12: C7 3.425, C14 3.402
C14: H4 2.055, S12 3.402, H19 2.057, H23 2.056
C17: C3 2.893, C10 2.880, H15 2.062, H22 2.057
C24: C7 2.904, C8 2.876, H16 2.057, H18 2.067

Double bond: C5=O9

C3 [C@H]: H21, C5, C8 anticlockwise seen from C17

SMILES: CS[C@@H]1CC[C@H](C=O)CC1

Atoms in the order of the SMILES: C14, S12, C7, C10, C17, C3, C5, O9, C8, C24